**Computed tautomeric equilibria (gas phase, 298.15 K, ±0.02 eV)**

| tautomer A | tautomer B | ΔH (A to B) (eV) | ΔG (A to B) (eV) |
| --- | --- | --- | --- |
| CCOC(=O)NCCO | CCOC(O)=NCCO | 0.807 | 0.822 |
| CCOC(=O)NCCl | CCOC(O)=NCCl | 0.818 | 0.831 |
| CCOC(=O)NCF | CCOC(O)=NCF | 0.834 | 0.840 |
| CCOC(=O)NCN(C)C | CCOC(O)=NCN(C)C | 0.665 | 0.695 |
| CCOC(=O)NCNC(C)=O | CCOC(O)=NCNC(C)=O | 0.970 | 0.945 |
| CCOC(=O)NCNC(C)=O | CCOC(O)=NCN=C(C)O | 1.376 | 1.433 |
| CCOC(=O)NCNC(C)=O | C=C(O)NCNC(=O)OCC | 1.101 | 1.125 |
| CCOC(=O)NCNC(C)=O | C=C(O)NCN=C(O)OCC | 1.935 | 1.990 |
| CN(C)CNC(=O)OCBr | CN(C)CN=C(O)OCBr | 0.648 | 0.683 |